# Bonds broken and formed (calculated, isolated molecules, 298.15 K, bond dissociation enthalpies in kJ/mol, machine-learned potential, ±2 kJ/mol)

NC(=O)c1cc(O)cc([N+](=O)[O-])c1 + methane (C) → CC(=O)c1cc(O)cc([N+](=O)[O-])c1 + ammonia (N)
Broken: C-N in NC(=O)c1cc(O)cc([N+](=O)[O-])c1 418.2, C-H in methane (C) 438.0
Formed: C-C in CC(=O)c1cc(O)cc([N+](=O)[O-])c1 363.2, N-H in ammonia (N) 448.6
ΔH = 856.2 - 811.8 = 44.4 kJ/mol